# Isomers, calculated (isolated molecules, 298.15 K)

## C6H6N2O4 (±0.02 eV)

isomer: enthalpy above the lowest of these (eV)
CC(=O)Nc1nc(C(=O)O)co1: 0.000
COC(=O)c1n[nH]cc1C(=O)O: 0.315
COC(=O)c1coc(C(N)=O)n1: 0.379
CC(=O)Oc1ccc([N+](=O)[O-])[nH]1: 3.279
N#CCCOC(=O)/C=C/[N+](=O)[O-]: 4.062
COOc1ncccc1[N+](=O)[O-]: 6.588
O=[N+]([O-])[C@H]1C=C[C@H]([N+](=O)[O-])C=C1: 6.866
C#CCCC(=O)O/N=C/[N+](=O)[O-]: 6.959

## C9H12O4 (±0.01 eV)

CC(=O)O[C@@H]1CCC(=O)[C@H](C=O)C1: 0.000
CC(=O)O[C@@H]1CCC(=O)[C@@H](C=O)C1: 0.009

## C11H14FN3O (±0.011 eV)

CC(C)(F)[N@@]1C[C@@H]1C(=O)Nc1ccncc1: 0.000
CC(C)(F)[N@@]1C[C@H]1C(=O)Nc1ccncc1: 0.334

## C8H14N2O5S (±0.011 eV)

NC(=O)[C@@H]1CC[C@@H]2OO[C@@H](S(N)(=O)=O)[C@@H]2C1: 0.000
NC(=O)[C@@H]1CC[C@@H]2OO[C@H](S(N)(=O)=O)[C@H]2C1: 0.094
NC(=O)[C@@H]1CC[C@@H]2OO[C@@H](S(N)(=O)=O)[C@H]2C1: 0.107
NC(=O)[C@@H]1CC[C@@H]2OO[C@H](S(N)(=O)=O)[C@@H]2C1: 0.147

## C4H10B2O6 (±0.02 eV)

CC(=O)O[C@@H](CB(O)O)B(O)O: 0.000
O=C(CB(O)O)C[C@@H](O)B(O)O: 0.245

## C6H10N2O (±0.018 eV)

C[C@@H](CCC#N)C(N)=O: 0.000
CN(C)C(=O)CCC#N: 0.650
CCN(C)C(=O)CC#N: 0.710
NC(N)Cc1ccco1: 1.189
CN(C)CC(=O)CC#N: 1.509
CN1CCO[C@@H](C#N)C1: 1.715
C=CC[N@@]1C[C@@H]1C(N)=O: 1.860
C#CCCC(=O)NCN: 1.900

## C9H18BrNO (±0.01 eV)

CO[C@@H]1[C@@H](CCN)C[C@H](Br)[C@H]1C: 0.000
CO[C@@H]1[C@@H](CCN)C[C@@H](Br)[C@H]1C: 0.019
CO[C@@H]1[C@@H](CCN)C[C@H](Br)[C@@H]1C: 0.023
CO[C@@H]1[C@H](CCN)C[C@@H](Br)[C@H]1C: 0.054

## C13H9FN4OS (±0.013 eV)

O[C@@H](c1nccs1)c1nccc2cnc(/C=C/F)nc12: 0.000
O[C@@H](c1nccs1)c1nccc2cnc(/C=C\F)nc12: 0.077